**Conformers, calculated (isolated molecules, atoms numbered as in the SMILES, hydrogens last, machine-learned potential, ±0.4 kJ/mol)**

**NC(=O)CSSC[SiH3]**

conformer: shape | energy above the lowest (kJ/mol)
1: H9-N1-C2-O3 -9°; N1-C2-C4-S5 -35°; C2-C4-S5-S6 -62°; C4-S5-S6-C7 -82°; S5-S6-C7-Si8 -179° | 0.00
2: H9-N1-C2-O3 7°; N1-C2-C4-S5 40°; C2-C4-S5-S6 77°; C4-S5-S6-C7 -82°; S5-S6-C7-Si8 -174° | 1.91
3: H9-N1-C2-O3 -166°; N1-C2-C4-S5 -35°; C2-C4-S5-S6 -62°; C4-S5-S6-C7 -84°; S5-S6-C7-Si8 -74° | 1.95
4: H9-N1-C2-O3 -12°; N1-C2-C4-S5 -70°; C2-C4-S5-S6 80°; C4-S5-S6-C7 81°; S5-S6-C7-Si8 -179° | 2.46
5: H9-N1-C2-O3 -165°; N1-C2-C4-S5 -95°; C2-C4-S5-S6 67°; C4-S5-S6-C7 -93°; S5-S6-C7-Si8 164° | 2.94

**C(=C/[C@H]1CCCCNC1)/c1ccccn1**

1: C1-C2-C3-C4 144°; C2-C1-C10-C11 -163° | 0.00
2: C1-C2-C3-C4 141°; C2-C1-C10-C11 -166° | 2.71
3: C1-C2-C3-C4 138°; C2-C1-C10-C11 -158° | 2.91
4: C1-C2-C3-C4 107°; C2-C1-C10-C11 -37° | 5.17
5: C1-C2-C3-C4 144°; C2-C1-C10-C11 -164° | 5.22

**C(=C\[C@H]1CCCCNC1)/c1ccccn1**

1: C1-C2-C3-C4 121°; C2-C1-C10-C11 179° | 0.00
2: C1-C2-C3-C4 -5°; C2-C1-C10-C11 179° | 0.07
3: C1-C2-C3-C4 119°; C2-C1-C10-C11 -15° | 3.17
4: C1-C2-C3-C4 -3°; C2-C1-C10-C11 17° | 3.35
5: C1-C2-C3-C4 -9°; C2-C1-C10-C11 -4° | 5.05

**C=C[C@H](N/C=C/[C@H]1CO1)[S@@](C)=O**

1: C1-C2-C3-N4 -154°; C2-C3-N4-C5 77°; C3-N4-C5-C6 -15°; C5-C6-C7-C8 33°; C2-C3-S10-C11 52°; hydrogen bond N4-H···O12 2.10 Å | 0.00
2: C1-C2-C3-N4 -144°; C2-C3-N4-C5 66°; C3-N4-C5-C6 144°; C5-C6-C7-C8 -68°; C2-C3-S10-C11 56°; hydrogen bond N4-H···O12 2.21 Å | 1.30
3: C1-C2-C3-N4 -125°; C2-C3-N4-C5 72°; C3-N4-C5-C6 13°; C5-C6-C7-C8 159°; C2-C3-S10-C11 -48° | 1.34
4: C1-C2-C3-N4 9°; C2-C3-N4-C5 75°; C3-N4-C5-C6 141°; C5-C6-C7-C8 -70°; C2-C3-S10-C11 59°; hydrogen bond N4-H···O12 2.16 Å | 2.79

**CP(C)[C@H]1O[C@@H]1[Si](C)(C)C**

1: C1-P2-C4-O5 64°; O5-C6-Si7-C8 -169° | 0.00
2: C1-P2-C4-O5 -172°; O5-C6-Si7-C8 -46° | 2.43
3: C1-P2-C4-O5 -55°; O5-C6-Si7-C8 -46° | 7.91

**CS[C@H]1Cc2c(C(C)=O)cnc(CN)c2[C@](Br)(CN)O1**

1: C1-S2-C3-C4 173°; C5-C6-C7-C8 -161°; N11-C12-C13-N14 -84°; C12-C13-N14-H33 179°; C15-C16-C18-N19 -51° | 0.00
2: C1-S2-C3-C4 -59°; C5-C6-C7-C8 -158°; N11-C12-C13-N14 -89°; C12-C13-N14-H33 -42°; C15-C16-C18-N19 -62°; hydrogen bond N14-H···N19 2.15 Å | 2.28
3: C1-S2-C3-C4 -60°; C5-C6-C7-C8 -161°; N11-C12-C13-N14 61°; C12-C13-N14-H33 -51°; C15-C16-C18-N19 -178° | 3.00
4: C1-S2-C3-C4 176°; C5-C6-C7-C8 -165°; N11-C12-C13-N14 63°; C12-C13-N14-H33 66°; C15-C16-C18-N19 -180° | 3.78